**Calculated tautomeric equilibria (gas phase, 298.15 K, ±3 kJ/mol)**

| tautomer A | tautomer B | ΔH (A to B) (kJ/mol) | ΔG (A to B) (kJ/mol) |
| --- | --- | --- | --- |
| CS(=O)(=O)N1CCC(C#N)C=C1O | CS(=O)(=O)N1CCC(C#N)CC1=O | -61.2 | -62.3 |
| CS(=O)(=O)N1CCC(C(=O)O)C=C1O | CS(=O)(=O)N1CCC(C(=O)O)CC1=O | -71.0 | -71.3 |
| CS(=O)(=O)N1CCC(=C(O)O)CC1=O | CS(=O)(=O)N1CCC(C(=O)O)CC1=O | -103.6 | -100.2 |
| CS(=O)(=O)N1CCC(=C(O)O)C=C1O | CS(=O)(=O)N1CCC(C(=O)O)CC1=O | -145.0 | -143.7 |
| CS(=O)(=O)N1CCC(C(F)(F)F)C=C1O | CS(=O)(=O)N1CCC(C(F)(F)F)CC1=O | -62.3 | -64.9 |
| CS(=O)(=O)N1CCC(=C(N)O)C=C1O | CS(=O)(=O)N1CCC(C(N)=O)CC1=O | -138.7 | -140.2 |
| CS(=O)(=O)N1CCC(=C(N)O)CC1=O | CS(=O)(=O)N1CCC(C(N)=O)CC1=O | -98.1 | -98.0 |
| CS(=O)(=O)N1CCC(C(=N)O)C=C1O | CS(=O)(=O)N1CCC(C(N)=O)CC1=O | -109.8 | -112.6 |
| CS(=O)(=O)N1CCC(C(=N)O)CC1=O | CS(=O)(=O)N1CCC(C(N)=O)CC1=O | -54.2 | -54.2 |
| CS(=O)(=O)N1CCC(CN)C=C1O | CS(=O)(=O)N1CCC(CN)CC1=O | -67.2 | -66.1 |
| CS(=O)(=O)N1CCC(CO)C=C1O | CS(=O)(=O)N1CCC(CO)CC1=O | -58.2 | -61.4 |
| CS(=O)(=O)N1CCC(Cl)C=C1O | CS(=O)(=O)N1CCC(Cl)CC1=O | -59.0 | -59.9 |
| CS(=O)(=O)N1CCC(N)C=C1O | CS(=O)(=O)N1CCC(N)CC1=O | -66.7 | -67.8 |